Tautomeric equilibria, computed (gas phase, 298.15 K, ±0.3 kcal/mol):

tautomer A	tautomer B	ΔH (A to B) (kcal/mol)	ΔG (A to B) (kcal/mol)
COCC=C(N)S	COCCC(N)=S	-15.4	-15.0
COCCC(=N)S	COCCC(N)=S	-10.3	-9.8
COCC=C([SiH3])S	COCCC([SiH3])=S	2.0	3.1
CP(C)CC(=N)S	CP(C)CC(N)=S	-9.0	-8.9
CP(C)C=C(N)S	CP(C)CC(N)=S	-12.3	-12.1
CS(=O)(=O)C=C(F)S	CS(=O)(=O)CC(F)=S	-5.4	-5.8
CS(=O)C=C(S)S(C)=O	CS(=O)CC(=S)S(C)=O	-0.6	-0.6
CSC(S)=CC=O	CSC(=S)CC=O	-2.1	-3.0
CSC(=S)C=CO	CSC(=S)CC=O	4.8	3.4